## Calculated deprotonation enthalpies of OCc1ncns1 (isolated molecules, 298.15 K, ±0.4 kcal/mol)

{"ion_formed": "[O-]Cc1ncns1", "atom": "O", "deprotonation_enthalpy_kcal_per_mol": 355.2}